Geometry (computed, isolated molecules, Å, at the energy minimum)

28
C10H16F2
H 2.8423 -0.5721 -1.8304
H 2.6780 -2.0080 0.1974
H 2.3036 -0.3408 0.5784
H -0.3027 2.5358 0.0176
H -2.5060 0.7346 -1.0160
H 1.5631 -1.7599 -2.0163
H -1.3972 1.7263 -1.9612
C -1.4711 1.0714 -1.0928
H 0.6394 -1.8547 1.6315
F -1.0492 1.6338 3.1613
C -0.5177 -0.6392 0.2665
C 0.8490 0.2436 -1.6814
H 1.1916 1.1415 -1.1577
C -1.0539 1.7722 0.2105
H 0.7911 0.5053 -2.7396
H -1.8936 2.2662 0.6945
C 1.8631 -0.8705 -1.4536
C -0.4558 0.6576 1.1006
C 1.9472 -1.2163 0.0283
H -1.4861 -1.1071 0.4656
H 0.5791 0.8890 1.3589
H -0.9492 -0.9123 -1.8441
C -0.5446 -0.1397 -1.1851
C -1.1789 0.5046 2.4093
H 0.3169 -2.6005 0.0819
H -0.8270 -0.3346 3.0100
F -2.5167 0.3276 2.2077
C 0.5853 -1.6537 0.5583
SMILES: FC(F)[C@@H]1CC[C@H]2CCCC[C@H]21